# Bond dissociation enthalpy by substituent, computed (isolated molecules, 298.15 K, ±0.019 eV)

substituent	molecule	product	bond dissociation enthalpy (eV)
fluoro	COC(O)CF	CO[C](O)CF + [H]	4.152
H	COC(C)O	CO[C](C)O + [H]	4.179
cyanomethyl	COC(O)CCC#N	CO[C](O)CCC#N + [H]	4.182
ethyl	CCCC(O)OC	CCC[C](O)OC + [H]	4.184
benzyl	COC(O)CCc1ccccc1	CO[C](O)CCc1ccccc1 + [H]	4.198
4-nitrophenyl	COC(O)Cc1ccc([N+](=O)[O-])cc1	CO[C](O)Cc1ccc([N+](=O)[O-])cc1 + [H]	4.207
isopropyl	COC(O)CC(C)C	CO[C](O)CC(C)C + [H]	4.223
cyano	COC(O)CC#N	CO[C](O)CC#N + [H]	4.229
cyclopropyl	COC(O)CC1CC1	CO[C](O)CC1CC1 + [H]	4.232
4-methylphenyl	COC(O)Cc1ccc(C)cc1	CO[C](O)Cc1ccc(C)cc1 + [H]	4.236
phenyl	COC(O)Cc1ccccc1	CO[C](O)Cc1ccccc1 + [H]	4.239
2-thienyl	COC(O)Cc1cccs1	CO[C](O)Cc1cccs1 + [H]	4.240